Calculated geometry (isolated molecules, Å, at the energy minimum):

17
C6H6N2O3
C -1.751 0.667 -0.659
H -0.904 -0.858 1.274
C 1.192 -0.594 0.958
H -3.154 1.389 -2.035
C -0.215 -0.088 0.922
C 2.035 -0.695 -0.059
O 2.752 -1.434 2.454
H 1.720 -0.391 -1.044
H -2.439 0.653 0.177
N -0.493 1.106 -3.867
O -0.495 0.254 -0.428
H 3.030 -1.077 0.104
N 1.624 -1.004 2.298
C -1.232 1.091 -2.974
C -2.138 1.072 -1.876
H -0.321 0.785 1.567
O 0.787 -0.877 3.188
SMILES: C=C(CO/C=C\C#N)[N+](=O)[O-]

9
C3H4ClF
H 1.529 -0.233 -0.962
C -0.194 -0.438 0.258
H -1.670 1.013 -0.272
C 0.902 -0.865 -0.355
F 0.167 1.737 -0.615
H -0.789 -1.116 0.855
H -0.713 1.429 1.159
Cl 1.443 -2.498 -0.238
C -0.674 0.971 0.170
SMILES: FC/C=C/Cl

9
C3H4ClF
C 0.137 0.259 -1.359
Cl -0.335 -1.280 -1.981
H -0.258 -1.388 0.725
C -0.200 -0.353 1.053
C 0.162 0.560 -0.065
H -1.148 -0.062 1.506
H 0.401 0.965 -2.130
H 0.470 1.561 0.207
F 0.772 -0.263 2.042
SMILES: FC/C=C\Cl

23
C7H13BrN2
H -0.785 -0.713 1.000
N 1.096 0.202 0.786
C -0.257 -0.559 -1.058
H 1.770 0.465 0.082
C 2.227 1.614 2.407
Br 0.042 2.891 1.105
H -2.331 0.284 -2.688
H -3.093 -2.244 -1.354
N -1.293 -1.266 -1.665
C 3.412 1.044 2.192
H 0.214 0.848 2.516
H -0.934 -0.410 -3.531
C -1.778 -0.643 -2.884
H -2.858 -0.833 -0.300
H 4.298 1.428 2.675
H 2.136 2.463 3.069
H 0.477 -0.168 -1.755
C -0.075 -0.382 0.257
H -1.956 -2.335 -0.005
C 0.955 1.158 1.786
H 3.523 0.180 1.552
H -2.432 -1.338 -3.407
C -2.357 -1.685 -0.781
SMILES: C=C[C@@H](Br)N/C=C/N(C)C